Conformers of O=C(Cc1ccc(F)cc1)OCCl (computed, isolated molecules, atoms numbered as in the SMILES, hydrogens last, ±0.4 kJ/mol)

conformer: shape, energy above the lowest (kJ/mol)
- 1: O1-C2-C3-C4 -12°; C2-C3-C4-C5 66°; O1-C2-O11-C12 -4°; C2-O11-C12-Cl13 -83°, 0.0
- 2: O1-C2-C3-C4 94°; C2-C3-C4-C5 -86°; O1-C2-O11-C12 -3°; C2-O11-C12-Cl13 -178°, 5.3
- 3: O1-C2-C3-C4 94°; C2-C3-C4-C5 -83°; O1-C2-O11-C12 -2°; C2-O11-C12-Cl13 179°, 5.3
- 4: O1-C2-C3-C4 99°; C2-C3-C4-C5 -81°; O1-C2-O11-C12 -3°; C2-O11-C12-Cl13 -174°, 5.5